## Calculated isomers (gas phase, 298.15 K)

### C16H18N2S2 (±0.013 eV)

{"isomer": "c1cc(S[C@@H]2CS[C@H]3NCC[C@H]3C2)c2ccncc2c1", "enthalpy_above_the_lowest_of_these_ev": 0.000}
{"isomer": "c1cc(S[C@@H]2CS[C@@H]3NCC[C@H]3C2)c2ccncc2c1", "enthalpy_above_the_lowest_of_these_ev": 0.113}
{"isomer": "c1cc(S[C@@H]2CS[C@@H]3NCC[C@@H]3C2)c2ccncc2c1", "enthalpy_above_the_lowest_of_these_ev": 0.035}
{"isomer": "c1cc(S[C@@H]2CS[C@H]3NCC[C@@H]3C2)c2ccncc2c1", "enthalpy_above_the_lowest_of_these_ev": 0.048}

### C7H9N3O (±0.02 eV)

{"isomer": "NCc1cncc(C(N)=O)c1", "enthalpy_above_the_lowest_of_these_ev": 0.000}
{"isomer": "C=Cc1cc(NC(C)=O)n[nH]1", "enthalpy_above_the_lowest_of_these_ev": 0.758}

### C7H13BrO (±0.008 eV)

{"isomer": "CC(C)[C@@H]1CO[C@H](Br)C1", "enthalpy_above_the_lowest_of_these_ev": 0.034}
{"isomer": "CC(C)[C@@H]1CO[C@@H](Br)C1", "enthalpy_above_the_lowest_of_these_ev": 0.000}